Calculated bond lengths and angles of CO[C@@H]1CC[C@@]2(Cl)CC[C@@H](C(=O)c3cn[nH]n3)[C@@]12O (isolated molecules, atoms numbered as in the SMILES, hydrogens last):

bond: length (Å)
C1-O2: 1.413
O2-C3: 1.409
C3-C4: 1.532
C4-C5: 1.548
C5-C6: 1.533
C6-Cl7: 1.790
C6-C8: 1.526
C8-C9: 1.536
C9-C10: 1.543
C10-C11: 1.514
C11=O12: 1.216
C11-C13: 1.479
C13:C14: 1.403
C14:N15: 1.329
N15:N16: 1.325
N16:N17: 1.317
C10-C18: 1.552
C18-O19: 1.398
C18-C3: 1.539
C18-C6: 1.535
N17:C13: 1.336

angle: value (degrees)
C1-O2-C3: 112.6
O2-C3-C4: 115.3
O2-C3-C18: 108.6
C4-C3-C18: 104.1
C3-C4-C5: 105.5
C4-C5-C6: 105.3
C5-C6-Cl7: 112.3
C5-C6-C8: 115.8
C5-C6-C18: 105.9
Cl7-C6-C8: 108.4
Cl7-C6-C18: 111.4
C8-C6-C18: 102.7
C6-C8-C9: 105.1
C8-C9-C10: 106.4